Computed geometry (isolated molecules, Å, at the energy minimum)

O=[N+]([O-])/C=C/c1ccccc1, C8H7NO2

18
O=[N+]([O-])/C=C/c1ccccc1 C8H7NO2
O 0.398 -3.484 2.926
C -0.483 1.580 -0.031
C -0.085 0.242 0.009
N 0.049 -2.313 2.822
H -0.572 0.078 2.129
H 0.613 -2.429 0.798
C 0.379 -0.360 -1.168
H 0.802 -0.111 -3.249
H 0.095 2.260 -3.297
O -0.402 -1.633 3.732
H -0.845 2.050 0.874
C 0.196 -1.729 1.501
C -0.173 -0.467 1.282
C -0.419 2.306 -1.214
H -0.731 3.341 -1.228
H 0.690 -1.395 -1.164
C 0.044 1.700 -2.374
C 0.443 0.364 -2.347

Rotational constants (GHz): 3.795, 0.491, 0.435

O=[N+]([O-])/C=C\c1ccccc1, C8H7NO2

18
O=[N+]([O-])/C=C\c1ccccc1 C8H7NO2
H 1.868 -1.621 0.551
H 0.511 -0.718 2.356
C 1.472 -0.859 -0.108
C 2.072 -0.632 -1.340
C 1.575 0.358 -2.179
C 0.480 1.118 -1.778
C -0.132 0.879 -0.557
C -1.461 -0.350 2.086
C -0.215 -0.410 1.610
C 0.350 -0.125 0.287
O -3.563 0.491 1.958
H -0.977 1.479 -0.258
O -2.693 -0.290 0.127
H 2.042 0.543 -3.135
N -2.652 -0.022 1.318
H 0.100 1.900 -2.420
H -1.706 -0.520 3.121
H 2.928 -1.220 -1.639

Rotational constants (GHz): 2.885, 0.662, 0.574